Conformers, computed (isolated molecules, atoms numbered as in the SMILES, hydrogens last, machine-learned potential, ±0.4 kJ/mol)

CS(=O)(=O)c1nccc2c3c(c(B(O)O)cc12)SCC3:

| conformer | shape | energy above the lowest (kJ/mol) |
| --- | --- | --- |
| 1 | C1-S2-C5-N6 0°; C11-C12-B13-O14 -165°; C12-B13-O14-H26 -177°; C12-B13-O15-H27 1° | 0.0 |
| 2 | C1-S2-C5-N6 1°; C11-C12-B13-O14 -173°; C12-B13-O14-H26 -178°; C12-B13-O15-H27 180° | 15.0 |
| 3 | C1-S2-C5-N6 99°; C11-C12-B13-O14 156°; C12-B13-O14-H26 -6°; C12-B13-O15-H27 1° | 23.0 |

CO[C@@](O)([SiH3])CC=O:

| conformer | shape | energy above the lowest (kJ/mol) |
| --- | --- | --- |
| 1 | C1-O2-C3-O4 -61°; O2-C3-O4-H12 -69°; O2-C3-C6-C7 62°; C3-C6-C7-O8 34°; hydrogen bond O4-H···O8 1.94 Å | 0.0 |
| 2 | C1-O2-C3-O4 61°; O2-C3-O4-H12 68°; O2-C3-C6-C7 -68°; C3-C6-C7-O8 -25° | 8.1 |
| 3 | C1-O2-C3-O4 -66°; O2-C3-O4-H12 -64°; O2-C3-C6-C7 -61°; C3-C6-C7-O8 -112° | 8.9 |
| 4 | C1-O2-C3-O4 64°; O2-C3-O4-H12 60°; O2-C3-C6-C7 -176°; C3-C6-C7-O8 118° | 10.4 |
| 5 | C1-O2-C3-O4 -68°; O2-C3-O4-H12 -56°; O2-C3-C6-C7 175°; C3-C6-C7-O8 136° | 12.1 |

18
CO[C@@](O)([SiH3])CC=O conformer 1, 0.0 kJ/mol
C -0.02 1.77 -1.35
O -0.49 0.49 -0.96
C 0.17 -0.05 0.17
O 1.55 -0.23 -0.05
Si 0.07 1.05 1.74
C -0.54 -1.39 0.40
C -0.39 -2.34 -0.76
O 0.61 -2.42 -1.45
H -0.51 2.01 -2.28
H 1.06 1.76 -1.50
H -0.27 2.53 -0.61
H 1.63 -0.95 -0.70
H 0.40 0.19 2.90
H 1.01 2.17 1.66
H -1.32 1.55 1.89
H -1.60 -1.22 0.58
H -0.13 -1.88 1.28
H -1.23 -3.03 -0.95

18
CO[C@@](O)([SiH3])CC=O conformer 2, 8.1 kJ/mol
C 0.22 -2.14 -0.59
O -0.09 -1.22 0.44
C -0.51 0.06 0.02
O -1.70 -0.02 -0.76
Si -0.86 1.00 1.65
C 0.49 0.73 -0.92
C 1.78 1.11 -0.25
O 1.87 1.31 0.94
H -0.53 -2.13 -1.38
H 1.21 -1.95 -1.02
H 0.24 -3.12 -0.12
H -2.41 -0.30 -0.17
H -0.77 2.45 1.42
H -2.28 0.66 1.92
H -0.04 0.56 2.79
H 0.04 1.66 -1.29
H 0.68 0.12 -1.80
H 2.66 1.23 -0.90

18
CO[C@@](O)([SiH3])CC=O conformer 3, 8.9 kJ/mol
C -1.82 -0.43 -1.22
O -0.51 0.10 -1.14
C -0.10 0.47 0.16
O -0.86 1.56 0.63
Si -0.31 -0.88 1.50
C 1.36 0.89 -0.01
C 2.22 -0.25 -0.51
O 3.08 -0.77 0.16
H -2.05 -0.53 -2.28
H -2.54 0.23 -0.74
H -1.87 -1.42 -0.76
H -0.68 2.32 0.07
H 0.49 -0.49 2.67
H -1.73 -0.99 1.88
H 0.16 -2.17 0.96
H 1.76 1.25 0.93
H 1.38 1.69 -0.76
H 2.01 -0.60 -1.53

18
CO[C@@](O)([SiH3])CC=O conformer 4, 10.4 kJ/mol
C 1.17 1.40 -1.53
O 1.23 0.15 -0.86
C 0.05 -0.27 -0.21
O -1.01 -0.46 -1.14
Si 0.56 -1.92 0.60
C -0.47 0.79 0.77
C -1.67 0.31 1.54
O -1.68 0.19 2.74
H 1.23 2.23 -0.81
H 0.26 1.49 -2.12
H 2.03 1.44 -2.18
H -0.74 -1.14 -1.76
H 0.94 -2.82 -0.50
H -0.59 -2.48 1.32
H 1.69 -1.72 1.52
H 0.32 1.06 1.47
H -0.77 1.66 0.19
H -2.56 0.07 0.94

O=C(O)N(S)OC(F)(F)F:

| conformer | shape | energy above the lowest (kJ/mol) |
| --- | --- | --- |
| 1 | O1-C2-O3-H11 1°; O1-C2-N4-S5 18°; C2-N4-S5-H12 61°; C2-N4-O6-C7 115°; N4-O6-C7-F8 180° | 0.0 |
| 2 | O1-C2-O3-H11 2°; O1-C2-N4-S5 156°; C2-N4-S5-H12 -64°; C2-N4-O6-C7 -109°; N4-O6-C7-F8 -61° | 1.3 |
| 3 | O1-C2-O3-H11 -175°; O1-C2-N4-S5 27°; C2-N4-S5-H12 55°; C2-N4-O6-C7 121°; N4-O6-C7-F8 58°; hydrogen bond O3-H···O6 1.98 Å | 7.1 |
| 4 | O1-C2-O3-H11 -178°; O1-C2-N4-S5 152°; C2-N4-S5-H12 -64°; C2-N4-O6-C7 -110°; N4-O6-C7-F8 59° | 8.6 |

12
O=C(O)N(S)OC(F)(F)F conformer 1, 0.0 kJ/mol
O -2.57 0.22 0.07
C -1.44 -0.01 0.37
O -1.04 -0.62 1.49
N -0.35 0.30 -0.46
S -0.55 1.42 -1.71
O 0.88 0.40 0.24
C 1.73 -0.60 -0.16
F 2.83 -0.43 0.52
F 1.24 -1.80 0.07
F 2.00 -0.52 -1.46
H -1.85 -0.84 1.97
H -0.88 2.49 -0.97

12
O=C(O)N(S)OC(F)(F)F conformer 2, 1.3 kJ/mol
O 0.50 0.91 1.75
C 0.68 -0.12 1.18
O 1.28 -1.20 1.70
N 0.25 -0.39 -0.13
S 0.97 -1.54 -1.13
O -0.11 0.81 -0.78
C -1.47 0.85 -0.94
F -1.92 -0.15 -1.69
F -1.73 1.99 -1.54
F -2.11 0.80 0.22
H 1.47 -0.97 2.62
H 2.19 -0.98 -1.26

12
O=C(O)N(S)OC(F)(F)F conformer 3, 7.1 kJ/mol
O -2.41 1.00 0.79
C -1.53 0.22 0.60
O -1.61 -1.08 0.87
N -0.29 0.64 0.01
S 0.19 2.25 0.20
O 0.76 -0.31 0.25
C 1.25 -0.76 -0.96
F 1.70 0.22 -1.71
F 2.23 -1.58 -0.66
F 0.32 -1.42 -1.64
H -0.75 -1.50 0.72
H 0.15 2.32 1.54

12
O=C(O)N(S)OC(F)(F)F conformer 4, 8.6 kJ/mol
O 0.16 2.07 0.63
C -0.38 1.07 0.97
O -1.30 1.01 1.94
N -0.17 -0.19 0.32
S -0.35 -1.66 1.13
O 0.97 -0.13 -0.50
C 0.59 -0.17 -1.82
F -0.21 0.83 -2.14
F -0.04 -1.31 -2.11
F 1.70 -0.10 -2.52
H -1.59 0.10 2.06
H 0.64 -1.53 2.04

O=C(Nc1csnn1)c1cccc2c1NCC2:

| conformer | shape | energy above the lowest (kJ/mol) |
| --- | --- | --- |
| 1 | O1-C2-N3-C4 0°; C2-N3-C4-C5 3°; O1-C2-C9-C10 -162°; hydrogen bond N15-H···O1 2.10 Å | 0.0 |
| 2 | O1-C2-N3-C4 -1°; C2-N3-C4-C5 1°; O1-C2-C9-C10 22° | 7.9 |
| 3 | O1-C2-N3-C4 0°; C2-N3-C4-C5 0°; O1-C2-C9-C10 -13° | 9.8 |
| 4 | O1-C2-N3-C4 -1°; C2-N3-C4-C5 7°; O1-C2-C9-C10 37° | 22.1 |

CC(C)c1ccc(CCl)[nH]1:

| conformer | shape | energy above the lowest (kJ/mol) |
| --- | --- | --- |
| 1 | C1-C2-C4-C5 -117°; C6-C7-C8-Cl9 123° | 0.0 |
| 2 | C1-C2-C4-C5 124°; C6-C7-C8-Cl9 -118° | 0.9 |
| 3 | C1-C2-C4-C5 116°; C6-C7-C8-Cl9 -128° | 0.9 |

C[C@@]12CCC[C@@H](C(=O)OCN)[C@H](C(F)(F)F)C[C@@H]1SCNC2:

| conformer | shape | energy above the lowest (kJ/mol) |
| --- | --- | --- |
| 1 | C5-C6-C7-O8 74°; C6-C7-O9-C10 178°; C7-O9-C10-N11 177°; O9-C10-N11-H35 -61°; C6-C12-C13-F14 -69°; C1 on C2 axial; C3 on C2 equatorial; C17 on C18 axial | 0.0 |
| 2 | C5-C6-C7-O8 78°; C6-C7-O9-C10 177°; C7-O9-C10-N11 -73°; O9-C10-N11-H35 65°; C6-C12-C13-F14 170°; C1 on C2 axial; C3 on C2 equatorial; C17 on C18 axial | 0.4 |
| 3 | C5-C6-C7-O8 -97°; C6-C7-O9-C10 180°; C7-O9-C10-N11 -178°; O9-C10-N11-H35 61°; C6-C12-C13-F14 -67°; C1 on C2 axial; C3 on C2 equatorial; C17 on C18 axial | 10.3 |